Calculated enthalpies of homolysis of O=P(O)(O)CC(F)F (gas phase, 298.15 K, machine-learned potential, ±1.9 kJ/mol):

bond: radicals formed; enthalpy of homolysis (kJ/mol)
O-P: O=[P](O)CC(F)F + [OH]; 511
C-F: O=P(O)(O)C[CH]F + [F]; 505
O-H: [O]P(=O)(O)CC(F)F + [H]; 489
C-H: O=P(O)(O)[CH]C(F)F + [H]; 432
C-H: O=P(O)(O)C[C](F)F + [H]; 431
C-C: [CH2]P(=O)(O)O + F[CH]F; 395
C-P: O=[P](O)O + [CH2]C(F)F; 388